# Bond dissociation enthalpies of CCc1cncc(Cl)c1, computed (gas phase, 298.15 K, ±2 kJ/mol)

| bond | radicals formed | bond dissociation enthalpy (kJ/mol) |
| --- | --- | --- |
| C-H | CCc1[c]c(Cl)cnc1 + hydrogen atom ([H]) | 475.7 |
| C-H | CCc1cn[c]c(Cl)c1 + hydrogen atom ([H]) | 454.6 |
| C-H | CCc1[c]ncc(Cl)c1 + hydrogen atom ([H]) | 450.5 |
| C-C | ethyl radical ([CH2]C) + Clc1c[c]cnc1 | 431.5 |
| C-H | [CH2]Cc1cncc(Cl)c1 + hydrogen atom ([H]) | 425.7 |
| C-Cl | CCc1c[c]cnc1 + chlorine atom ([Cl]) | 403.7 |
| C-H | C[CH]c1cncc(Cl)c1 + hydrogen atom ([H]) | 365.4 |
| C-C | methyl radical ([CH3]) + [CH2]c1cncc(Cl)c1 | 326.3 |